**Reaction enthalpies from bond strengths (computed, gas phase, 298.15 K, bond dissociation enthalpies in kJ/mol, ±2 kJ/mol)**

CC(=O)c1coc(S)n1 + hydrogen fluoride, F → CC(=O)F + Sc1ncco1: ΔH 2 kJ/mol
  broken: C-C in CC(=O)c1coc(S)n1 440, F-H in hydrogen fluoride, F 570
  formed: C-F in CC(=O)F 509, C-H in Sc1ncco1 499

CC(=O)c1nc(C(C)(C)C)co1 + methane, C → CC(=O)c1nc(C)co1 + isobutane, CC(C)C: ΔH 21 kJ/mol
  broken: C-C in CC(=O)c1nc(C(C)(C)C)co1 457, C-H in methane, C 438
  formed: C-C in CC(=O)c1nc(C)co1 469, C-H in isobutane, CC(C)C 405

CC(=O)c1nc(C)co1 + bromine, BrBr → CC(=O)c1nc(Br)co1 + bromomethane, CBr: ΔH 11 kJ/mol
  broken: C-C in CC(=O)c1nc(C)co1 469, Br-Br in bromine, BrBr 192
  formed: C-Br in CC(=O)c1nc(Br)co1 356, C-Br in bromomethane, CBr 294

CC(=O)c1nc(CN)co1 + water, O → NCc1coc(O)n1 + acetaldehyde, CC=O: ΔH 44 kJ/mol
  broken: C-C in CC(=O)c1nc(CN)co1 430, O-H in water, O 496
  formed: C-O in NCc1coc(O)n1 509, C-H in acetaldehyde, CC=O 373